# Torsional profiles, computed (gas phase, the rest relaxed at each angle, atoms numbered as in the SMILES, hydrogens last, ±0.4 kJ/mol)

## N#CCc1cc(=O)cco1

C2-C3-C4-C5 angle (degrees): relative energy (kJ/mol)
0: 0
30: 3
60: 8
90: 5
120: 2
150: 5
180: 10
210: 5
240: 2
270: 5
300: 8
330: 3

## Clc1ccc(-c2ccon2)cc1

C4-C5-C6-C7 angle (degrees): relative energy (kJ/mol)
0: 0
30: 1
60: 8
90: 14
120: 8
150: 1
180: 0
210: 1
240: 8
270: 14
300: 8
330: 1

## N#CCc1cnco1

C2-C3-C4-C5 angle (degrees): relative energy (kJ/mol)
0: 0
30: 3
60: 7
90: 4
120: 2
150: 6
180: 11
210: 6
240: 2
270: 4
300: 7
330: 3

## COC(=O)[C@@H]1CCC1=O

C1-O2-C3-O4 angle (degrees): relative energy (kJ/mol)
0: 0
30: 11
60: 33
90: 50
120: 44
150: 31
180: 24
210: 32
240: 50
270: 55
300: 40
330: 14